**Conformers of COc1ccc(CN(C)C(=O)CBr)cc1, calculated (gas phase, atoms numbered as in the SMILES, hydrogens last, machine-learned potential, ±0.4 kJ/mol)**

{"conformer": "1", "shape": "C1-O2-C3-C4 -1°; C5-C6-C7-N8 -66°; C6-C7-N8-C9 -69°; C7-N8-C10-O11 7°; N8-C10-C12-Br13 77°", "delta_e_kj_per_mol": 0.00}
{"conformer": "2", "shape": "C1-O2-C3-C4 -179°; C5-C6-C7-N8 66°; C6-C7-N8-C9 69°; C7-N8-C10-O11 -6°; N8-C10-C12-Br13 -77°", "delta_e_kj_per_mol": 0.21}
{"conformer": "3", "shape": "C1-O2-C3-C4 0°; C5-C6-C7-N8 67°; C6-C7-N8-C9 74°; C7-N8-C10-O11 0°; N8-C10-C12-Br13 69°", "delta_e_kj_per_mol": 1.17}
{"conformer": "4", "shape": "C1-O2-C3-C4 179°; C5-C6-C7-N8 74°; C6-C7-N8-C9 71°; C7-N8-C10-O11 -2°; N8-C10-C12-Br13 72°", "delta_e_kj_per_mol": 1.21}
{"conformer": "5", "shape": "C1-O2-C3-C4 1°; C5-C6-C7-N8 80°; C6-C7-N8-C9 75°; C7-N8-C10-O11 -3°; N8-C10-C12-Br13 72°", "delta_e_kj_per_mol": 1.26}